**Calculated bond strengths (isolated molecules, 298.15 K, machine-learned potential, ±0.02 eV)**

CN=C(CC(C)=O)c1ccco1:

bond: radicals formed, bond dissociation enthalpy (eV)
- C-C: [CH2]C(=NC)c1ccco1 + acetyl radical (C[C]=O), 3.154
- C-N: methyl radical ([CH3]) + CC(=O)CC(=[N])c1ccco1, 3.226
- C-H: [CH2]N=C(CC(C)=O)c1ccco1 + hydrogen atom ([H]), 3.471
- C-C: CN=[C]c1ccco1 + [CH2]C(C)=O, 3.550
- C-C: CN=C(C[C]=O)c1ccco1 + methyl radical ([CH3]), 3.681
- C-H: CN=C([CH]C(C)=O)c1ccco1 + hydrogen atom ([H]), 3.940
- C-H: [CH2]C(=O)CC(=NC)c1ccco1 + hydrogen atom ([H]), 4.171
- C-C: CN=[C]CC(C)=O + [c]1ccco1, 4.776
- C-H: CN=C(CC(C)=O)c1[c]cco1 + hydrogen atom ([H]), 5.136
- C-H: CN=C(CC(C)=O)c1cc[c]o1 + hydrogen atom ([H]), 5.197
- C-H: CN=C(CC(C)=O)c1c[c]co1 + hydrogen atom ([H]), 5.201

CNc1nnsn1:

- C-N: methyl radical ([CH3]) + [NH]c1nnsn1, 3.520
- C-H: [CH2]Nc1nnsn1 + hydrogen atom ([H]), 4.025
- N-H: C[N]c1nnsn1 + hydrogen atom ([H]), 4.157
- C-N: C[NH] + [c]1nnsn1, 4.836

CC(C#N)c1ccc([N+](=O)[O-])cc1:

- C-C: methyl radical ([CH3]) + N#C[CH]c1ccc([N+](=O)[O-])cc1, 3.126
- C-N: CC(C#N)c1cc[c]cc1 + O=[N+][O-], 3.174
- C-H: C[C](C#N)c1ccc([N+](=O)[O-])cc1 + hydrogen atom ([H]), 3.501
- C-C: C[CH]C#N + O=[N+]([O-])c1cc[c]cc1, 4.045
- C-H: [CH2]C(C#N)c1ccc([N+](=O)[O-])cc1 + hydrogen atom ([H]), 4.497
- C-C: C[CH]c1ccc([N+](=O)[O-])cc1 + [C]#N, 4.538
- C-H: CC(C#N)c1[c]cc([N+](=O)[O-])cc1 + hydrogen atom ([H]), 4.918
- C-H: CC(C#N)c1c[c]c([N+](=O)[O-])cc1 + hydrogen atom ([H]), 5.021

O=CCOC(=O)CCl:

- C-Cl: [CH2]C(=O)OCC=O + chlorine atom ([Cl]), 3.291
- C-O: [CH2]C=O + [O]C(=O)CCl, 3.483
- C-C: formyl radical ([CH]=O) + [CH2]OC(=O)CCl, 3.508
- C-C: O=[C]OCC=O + [CH2]Cl, 3.859
- C-H: O=C[CH]OC(=O)CCl + hydrogen atom ([H]), 3.875
- C-H: O=[C]COC(=O)CCl + hydrogen atom ([H]), 3.893
- C-H: O=CCOC(=O)[CH]Cl + hydrogen atom ([H]), 3.964
- C-O: [O]CC=O + O=[C]CCl, 4.244